Calculated bonds broken and formed (isolated molecules, 298.15 K, bond dissociation enthalpies in kJ/mol, from a machine-learned potential, ±3 kJ/mol):

O=S(=O)(c1ccn[nH]1)C1CCCOC1 + CCl -> C + O=S(=O)(c1[nH]ncc1Cl)C1CCCOC1
Broken: H-C in O=S(=O)(c1ccn[nH]1)C1CCCOC1 508.4, C-Cl in CCl 349.7
Formed: H-C in C 438.0, C-Cl in O=S(=O)(c1[nH]ncc1Cl)C1CCCOC1 423.6
ΔH = 858.1 - 861.6 = -3.5 kJ/mol

NC(=O)C1CCC(C=O)CC1 + S -> NS + O=CC1CCC(C=O)CC1
Broken: N-C in NC(=O)C1CCC(C=O)CC1 412.7, S-H in S 380.5
Formed: N-S in NS 278.6, C-H in O=CC1CCC(C=O)CC1 374.0
ΔH = 793.2 - 652.6 = 140.6 kJ/mol

CC(=N)OCc1ccc(C(F)(F)F)cc1 + N -> Nc1ccc(C(F)(F)F)cc1 + COC(C)=N
Broken: C-C in CC(=N)OCc1ccc(C(F)(F)F)cc1 426.3, N-H in N 448.6
Formed: C-N in Nc1ccc(C(F)(F)F)cc1 441.8, C-H in COC(C)=N 414.7
ΔH = 874.9 - 856.5 = 18.4 kJ/mol